Calculated positions (Å), relaxed molecules. Atoms in the order of the SMILES, hydrogens last

COCCC[C@@H](Cl)C1CC1

Angles: C1–O2–C3 111°, O2–C3–C4 109°, C3–C4–C5 114°, C4–C5–C6 115°, C5–C6–Cl7 110°, C5–C6–C8 113°, Cl7–C6–C8 109°, C6–C8–C9 117°, C6–C8–C10 119°, C9–C8–C10 60°, C8–C9–C10 60°, C8–C10–C9 60°

atom x y z
C1 2.668 1.153 -1.481
O2 1.282 0.920 -1.541
C3 0.559 1.933 -0.869
C4 -0.922 1.651 -0.999
C5 -1.317 0.249 -0.549
C6 -0.810 -0.159 0.821
Cl7 -1.393 1.013 2.072
C8 -1.231 -1.541 1.203
C9 -0.362 -2.680 0.744
C10 -0.415 -2.304 2.199
H11 3.162 0.334 -1.996
H12 2.932 2.096 -1.969
H13 3.018 1.190 -0.443
H14 0.796 2.911 -1.303
H15 0.858 1.964 0.186
H16 -1.460 2.398 -0.414
H17 -1.217 1.778 -2.041
H18 -2.405 0.152 -0.562
H19 -0.915 -0.483 -1.252
H20 0.277 -0.089 0.860
H21 -2.300 -1.707 1.207
H22 0.532 -2.429 0.192
H23 -0.848 -3.591 0.432
H24 -0.932 -2.964 2.878
H25 0.442 -1.798 2.620

CC(C)/C=C\C=C/S(C)(=O)=O

Angles: C1–C2–C3 110°, C1–C2–C4 110°, C3–C2–C4 110°, C2–C4–C5 129°, C4–C5–C6 124°, C5–C6–C7 127°, C6–C7–S8 126°, C7–S8–C9 103°, C7–S8–O10 110°, C7–S8–O11 106°, C9–S8–O10 107°, C9–S8–O11 108°, O10–S8–O11 120°

atom x y z
C1 0.230 0.147 3.438
C2 0.377 -0.595 2.109
C3 0.260 -2.104 2.324
C4 -0.682 -0.137 1.155
C5 -0.537 0.431 -0.055
C6 0.744 0.719 -0.672
C7 0.964 1.187 -1.912
S8 -0.275 1.552 -3.105
C9 -0.704 -0.038 -3.747
O10 -1.442 2.083 -2.462
O11 0.371 2.289 -4.150
H12 0.335 1.223 3.304
H13 -0.752 -0.045 3.874
H14 0.985 -0.189 4.149
H15 1.366 -0.381 1.703
H16 0.403 -2.648 1.390
H17 1.003 -2.447 3.042
H18 -0.727 -2.357 2.714
H19 -1.699 -0.297 1.504
H20 -1.422 0.710 -0.607
H21 1.631 0.534 -0.076
H22 1.962 1.365 -2.286
H23 0.180 -0.497 -4.180
H24 -1.113 -0.646 -2.943
H25 -1.456 0.141 -4.512

COc1ccc(/C=C(/B(O)O)C2CC2)cc1

Angles: C1–O2–C3 117°, O2–C3–C4 116°, O2–C3–C16 125°, C4–C3–C16 120°, C3–C4–C5 120°, C4–C5–C6 121°, C5–C6–C7 124°, C5–C6–C15 118°, C7–C6–C15 119°, C6–C7–C8 130°, C7–C8–B9 118°, C7–C8–C12 124°, B9–C8–C12 118°, C8–B9–O10 122°, C8–B9–O11 120°, O10–B9–O11 118°, C8–C12–C13 119°, C8–C12–C14 121°, C13–C12–C14 60°, C12–C13–C14 60°, C12–C14–C13 61°, C6–C15–C16 122°, C3–C16–C15 119°

atom x y z
C1 0.323 2.757 -4.528
O2 1.181 2.004 -3.692
C3 0.696 1.648 -2.475
C4 1.565 0.911 -1.666
C5 1.163 0.490 -0.413
C6 -0.115 0.797 0.079
C7 -0.592 0.392 1.405
C8 -0.294 -0.711 2.127
B9 -0.919 -0.847 3.555
O10 -0.715 -1.954 4.333
O11 -1.689 0.158 4.063
C12 0.576 -1.824 1.639
C13 -0.016 -3.214 1.513
C14 0.374 -2.439 0.287
C15 -0.952 1.564 -0.729
C16 -0.569 1.981 -2.002
H17 0.879 2.939 -5.441
H18 0.059 3.710 -4.067
H19 -0.587 2.202 -4.761
H20 2.552 0.685 -2.042
H21 1.853 -0.064 0.204
H22 -1.302 1.080 1.855
H23 -0.201 -2.615 3.867
H24 -2.014 -0.061 4.939
H25 1.602 -1.807 1.991
H26 -1.075 -3.319 1.708
H27 0.591 -4.063 1.791
H28 1.243 -2.762 -0.265
H29 -0.424 -2.033 -0.317
H30 -1.934 1.835 -0.363
H31 -1.257 2.562 -2.597

N#Cc1ccc(/C=C/C=N/[SiH3])cc1

Angles: N1–C2–C3 180°, C2–C3–C4 120°, C2–C3–C13 120°, C4–C3–C13 120°, C3–C4–C5 119°, C4–C5–C6 121°, C5–C6–C7 119°, C5–C6–C12 119°, C7–C6–C12 123°, C6–C7–C8 127°, C7–C8–C9 121°, C8–C9–N10 122°, C9–N10–Si11 122°, C6–C12–C13 121°, C3–C13–C12 120°

atom x y z
N1 -5.978 -2.265 -0.321
C2 -4.878 -1.902 -0.323
C3 -3.516 -1.456 -0.330
C4 -2.611 -2.001 -1.240
C5 -1.295 -1.564 -1.239
C6 -0.858 -0.586 -0.341
C7 0.543 -0.168 -0.384
C8 1.130 0.755 0.396
C9 2.544 1.075 0.252
N10 3.120 1.939 0.988
Si11 4.808 2.321 0.833
C12 -1.780 -0.047 0.566
C13 -3.095 -0.475 0.575
H14 -2.940 -2.756 -1.938
H15 -0.592 -1.986 -1.945
H16 1.156 -0.667 -1.128
H17 0.596 1.301 1.163
H18 3.071 0.516 -0.536
H19 5.444 1.544 -0.258
H20 4.934 3.761 0.551
H21 5.471 2.010 2.110
H22 -1.470 0.710 1.271
H23 -3.803 -0.058 1.276